**Computed reaction enthalpies from bond strengths (gas phase, 298.15 K, bond dissociation enthalpies in kJ/mol, from a machine-learned potential, ±2 kJ/mol)**

CSC(C)CCl + hydrogen chloride (Cl) → CC(Cl)CCl + methanethiol (CS); broken C-S in CSC(C)CCl 296.5, Cl-H in hydrogen chloride (Cl) 431.1; formed C-Cl in CC(Cl)CCl 348.2, S-H in methanethiol (CS) 360.3; ΔH 727.6 - 708.5 = 19.1 kJ/mol

CN(C)c1nccc(C(C)(C)C)n1 + hydrogen chloride (Cl) → CN(C)c1ncc(Cl)c(C(C)(C)C)n1 + hydrogen ([H][H]); broken C-H in CN(C)c1nccc(C(C)(C)C)n1 479.2, Cl-H in hydrogen chloride (Cl) 431.1; formed C-Cl in CN(C)c1ncc(Cl)c(C(C)(C)C)n1 393.2, H-H in hydrogen ([H][H]) 435.4; ΔH 910.3 - 828.6 = 81.7 kJ/mol

CSC1CN(OC(C)=O)CCO1 + methane (C) → ethane (CC) + CC(=O)ON1CCOC(S)C1; broken C-S in CSC1CN(OC(C)=O)CCO1 313.6, C-H in methane (C) 438.0; formed C-C in ethane (CC) 376.5, S-H in CC(=O)ON1CCOC(S)C1 368.6; ΔH 751.6 - 745.1 = 6.5 kJ/mol

CC(=O)CC1CN=NN1 + hydrogen peroxide (OO) → acetic acid (CC(=O)O) + OCC1CN=NN1; broken C-C in CC(=O)CC1CN=NN1 355.2, O-O in hydrogen peroxide (OO) 209.5; formed C-O in acetic acid (CC(=O)O) 457.5, C-O in OCC1CN=NN1 398.1; ΔH 564.7 - 855.6 = -290.9 kJ/mol